Conformers, calculated (gas phase, atoms numbered as in the SMILES, hydrogens last, ±0.004 eV)

N#C[C@@H]1C(=O)NC(=O)[C@H]1C(=O)O

conformer  shape                                                                    relative energy (eV)
1          C7-C9-C10-O11 93°; C9-C10-O12-H16 177°                                   0.000
2          C7-C9-C10-O11 136°; C9-C10-O12-H16 12°; hydrogen bond O12-H···O8 1.92 Å  0.011
3          C7-C9-C10-O11 -112°; C9-C10-O12-H16 -178°                                0.073

CP(C)C(C)(C)c1cc2ncnnc2cc1CCO

conformer  shape                                                                                                  relative energy (eV)
1          C1-P2-C4-C5 -77°; P2-C4-C7-C8 -117°; C15-C16-C17-C18 61°; C16-C17-C18-O19 62°; C17-C18-O19-H39 51°     0.000
2          C1-P2-C4-C5 -179°; P2-C4-C7-C8 116°; C15-C16-C17-C18 77°; C16-C17-C18-O19 -179°; C17-C18-O19-H39 -62°  0.061
3          C1-P2-C4-C5 169°; P2-C4-C7-C8 109°; C15-C16-C17-C18 -21°; C16-C17-C18-O19 77°; C17-C18-O19-H39 178°    0.090
4          C1-P2-C4-C5 -72°; P2-C4-C7-C8 -111°; C15-C16-C17-C18 24°; C16-C17-C18-O19 62°; C17-C18-O19-H39 -60°    0.094